Effects of one substituent (calculated, isolated molecules, 298.15 K, ±2 kJ/mol):

Bond dissociation enthalpy:

| substituent | molecule | product | bond dissociation enthalpy (kJ/mol) |
| --- | --- | --- | --- |
| carbamoyl | NC(=O)c1ccc(-c2ccccc2)cc1 | NC(=O)c1[c]cc(-c2ccccc2)cc1 + [H] | 463 |
| trimethylsilyl | C[Si](C)(C)c1ccc(-c2ccccc2)cc1 | C[Si](C)(C)c1[c]cc(-c2ccccc2)cc1 + [H] | 464 |
| methylthio | CSc1ccc(-c2ccccc2)cc1 | CSc1[c]cc(-c2ccccc2)cc1 + [H] | 465 |
| dimethylamino | CN(C)c1ccc(-c2ccccc2)cc1 | CN(C)c1[c]cc(-c2ccccc2)cc1 + [H] | 465 |
| tert-butyl | CC(C)(C)c1ccc(-c2ccccc2)cc1 | CC(C)(C)c1[c]cc(-c2ccccc2)cc1 + [H] | 466 |
| acetyl | CC(=O)c1ccc(-c2ccccc2)cc1 | CC(=O)c1[c]cc(-c2ccccc2)cc1 + [H] | 467 |
| cyclopropyl | c1ccc(-c2ccc(C3CC3)cc2)cc1 | [c]1cc(-c2ccccc2)ccc1C1CC1 + [H] | 469 |
| aminomethyl | NCc1ccc(-c2ccccc2)cc1 | NCc1[c]cc(-c2ccccc2)cc1 + [H] | 470 |
| methyl | (4-methylphenyl)benzene (Cc1ccc(-c2ccccc2)cc1) | Cc1[c]cc(-c2ccccc2)cc1 + [H] | 470 |
| isopropyl | CC(C)c1ccc(-c2ccccc2)cc1 | CC(C)c1[c]cc(-c2ccccc2)cc1 + [H] | 470 |
| phenyl | c1ccc(-c2ccc(-c3ccccc3)cc2)cc1 | [c]1cc(-c2ccccc2)ccc1-c1ccccc1 + [H] | 470 |
| ethyl | CCc1ccc(-c2ccccc2)cc1 | CCc1[c]cc(-c2ccccc2)cc1 + [H] | 470 |
| methoxy | (4-methoxyphenyl)benzene (COc1ccc(-c2ccccc2)cc1) | COc1[c]cc(-c2ccccc2)cc1 + [H] | 471 |
| H | biphenyl (c1ccc(-c2ccccc2)cc1) | [c]1cccc(-c2ccccc2)c1 + [H] | 471 |
| hydroxymethyl | OCc1ccc(-c2ccccc2)cc1 | OCc1[c]cc(-c2ccccc2)cc1 + [H] | 471 |
| mercapto | Sc1ccc(-c2ccccc2)cc1 | Sc1[c]cc(-c2ccccc2)cc1 + [H] | 472 |
| vinyl | C=Cc1ccc(-c2ccccc2)cc1 | C=Cc1[c]cc(-c2ccccc2)cc1 + [H] | 472 |
| amino | (4-aminophenyl)benzene (Nc1ccc(-c2ccccc2)cc1) | Nc1[c]cc(-c2ccccc2)cc1 + [H] | 473 |
| dimethoxyphosphoryl | COP(=O)(OC)c1ccc(-c2ccccc2)cc1 | COP(=O)(OC)c1[c]cc(-c2ccccc2)cc1 + [H] | 473 |
| formyl | O=Cc1ccc(-c2ccccc2)cc1 | O=Cc1[c]cc(-c2ccccc2)cc1 + [H] | 474 |
| acetamido | CC(=O)Nc1ccc(-c2ccccc2)cc1 | CC(=O)Nc1[c]cc(-c2ccccc2)cc1 + [H] | 474 |
| azidocarbonyl | [N-]=[N+]=NC(=O)c1ccc(-c2ccccc2)cc1 | [N-]=[N+]=NC(=O)c1[c]cc(-c2ccccc2)cc1 + [H] | 475 |
| nitroamino | O=[N+]([O-])Nc1ccc(-c2ccccc2)cc1 | O=[N+]([O-])Nc1[c]cc(-c2ccccc2)cc1 + [H] | 475 |
| acetoxy | CC(=O)Oc1ccc(-c2ccccc2)cc1 | CC(=O)Oc1[c]cc(-c2ccccc2)cc1 + [H] | 475 |
| methoxycarbonyl | COC(=O)c1ccc(-c2ccccc2)cc1 | COC(=O)c1[c]cc(-c2ccccc2)cc1 + [H] | 475 |
| carboxy | O=C(O)c1ccc(-c2ccccc2)cc1 | O=C(O)c1[c]cc(-c2ccccc2)cc1 + [H] | 476 |
| peroxycarboxy | O=C(OO)c1ccc(-c2ccccc2)cc1 | O=C(OO)c1[c]cc(-c2ccccc2)cc1 + [H] | 476 |
| ethynyl | C#Cc1ccc(-c2ccccc2)cc1 | C#Cc1[c]cc(-c2ccccc2)cc1 + [H] | 476 |
| bromo | Brc1ccc(-c2ccccc2)cc1 | Brc1[c]cc(-c2ccccc2)cc1 + [H] | 477 |
| trifluoromethyl | (4-(trifluoromethyl)phenyl)benzene (FC(F)(F)c1ccc(-c2ccccc2)cc1) | FC(F)(F)c1[c]cc(-c2ccccc2)cc1 + [H] | 477 |
| methylperoxy | COOc1ccc(-c2ccccc2)cc1 | COOc1[c]cc(-c2ccccc2)cc1 + [H] | 478 |
| methylsulfonyl | CS(=O)(=O)c1ccc(-c2ccccc2)cc1 | CS(=O)(=O)c1[c]cc(-c2ccccc2)cc1 + [H] | 478 |
| chloro | (4-chlorophenyl)benzene (Clc1ccc(-c2ccccc2)cc1) | Clc1[c]cc(-c2ccccc2)cc1 + [H] | 479 |
| cyano | (4-cyanophenyl)benzene (N#Cc1ccc(-c2ccccc2)cc1) | N#Cc1[c]cc(-c2ccccc2)cc1 + [H] | 479 |
| hydroxy | Oc1ccc(-c2ccccc2)cc1 | Oc1[c]cc(-c2ccccc2)cc1 + [H] | 480 |
| nitrooxy | O=[N+]([O-])Oc1ccc(-c2ccccc2)cc1 | O=[N+]([O-])Oc1[c]cc(-c2ccccc2)cc1 + [H] | 481 |
| phosphonooxy | O=P(O)(O)Oc1ccc(-c2ccccc2)cc1 | O=P(O)(O)Oc1[c]cc(-c2ccccc2)cc1 + [H] | 481 |
| fluoro | (4-fluorophenyl)benzene (Fc1ccc(-c2ccccc2)cc1) | Fc1[c]cc(-c2ccccc2)cc1 + [H] | 482 |
| nitro | (4-nitrophenyl)benzene (O=[N+]([O-])c1ccc(-c2ccccc2)cc1) | O=[N+]([O-])c1[c]cc(-c2ccccc2)cc1 + [H] | 483 |

| substituent | molecule | product | bond dissociation enthalpy (kJ/mol) |
| --- | --- | --- | --- |
| vinyl | C=CCOC[N+](=O)[O-] | [CH2]C=C + [O]C[N+](=O)[O-] | 305 |
| ethynyl | C#CCOC[N+](=O)[O-] | C#C[CH2] + [O]C[N+](=O)[O-] | 309 |
| cyano | N#CCOC[N+](=O)[O-] | [CH2]C#N + [O]C[N+](=O)[O-] | 314 |
| phenyl | O=[N+]([O-])COCc1ccccc1 | [O]C[N+](=O)[O-] + [CH2]c1ccccc1 | 315 |
| formyl | O=CCOC[N+](=O)[O-] | [CH2]C=O + [O]C[N+](=O)[O-] | 326 |
| acetyl | CC(=O)COC[N+](=O)[O-] | [CH2]C(C)=O + [O]C[N+](=O)[O-] | 335 |
| carboxy | O=C(O)COC[N+](=O)[O-] | [CH2]C(=O)O + [O]C[N+](=O)[O-] | 339 |
| methylthio | CSCOC[N+](=O)[O-] | [CH2]SC + [O]C[N+](=O)[O-] | 339 |
| methoxycarbonyl | COC(=O)COC[N+](=O)[O-] | [CH2]C(=O)OC + [O]C[N+](=O)[O-] | 341 |
| mercapto | O=[N+]([O-])COCS | [O]C[N+](=O)[O-] + [CH2]S | 342 |
| H | COC[N+](=O)[O-] | [CH3] + [O]C[N+](=O)[O-] | 349 |
| carbamoyl | NC(=O)COC[N+](=O)[O-] | [CH2]C(N)=O + [O]C[N+](=O)[O-] | 349 |
| dimethylamino | CN(C)COC[N+](=O)[O-] | [CH2]N(C)C + [O]C[N+](=O)[O-] | 351 |
| methylsulfonyl | CS(=O)(=O)COC[N+](=O)[O-] | [CH2]S(C)(=O)=O + [O]C[N+](=O)[O-] | 356 |
| cyclopropyl | O=[N+]([O-])COCC1CC1 | [O]C[N+](=O)[O-] + [CH2]C1CC1 | 357 |
| acetamido | CC(=O)NCOC[N+](=O)[O-] | [CH2]NC(C)=O + [O]C[N+](=O)[O-] | 358 |
| trifluoromethyl | O=[N+]([O-])COCC(F)(F)F | [O]C[N+](=O)[O-] + [CH2]C(F)(F)F | 359 |
| nitro | O=[N+]([O-])COC[N+](=O)[O-] | [CH2][N+](=O)[O-] + [O]C[N+](=O)[O-] | 359 |
| amino | NCOC[N+](=O)[O-] | [CH2]N + [O]C[N+](=O)[O-] | 360 |
| chloro | O=[N+]([O-])COCCl | [O]C[N+](=O)[O-] + [CH2]Cl | 361 |
| bromo | O=[N+]([O-])COCBr | [O]C[N+](=O)[O-] + [CH2]Br | 363 |
| methyl | CCOC[N+](=O)[O-] | [CH2]C + [O]C[N+](=O)[O-] | 368 |
| ethyl | CCCOC[N+](=O)[O-] | [CH2]CC + [O]C[N+](=O)[O-] | 370 |
| isopropyl | CC(C)COC[N+](=O)[O-] | [CH2]C(C)C + [O]C[N+](=O)[O-] | 372 |
| hydroxymethyl | O=[N+]([O-])COCCO | [O]C[N+](=O)[O-] + [CH2]CO | 372 |
| benzyl | O=[N+]([O-])COCCc1ccccc1 | [O]C[N+](=O)[O-] + [CH2]Cc1ccccc1 | 372 |
| aminomethyl | NCCOC[N+](=O)[O-] | [CH2]CN + [O]C[N+](=O)[O-] | 373 |
| tert-butyl | CC(C)(C)COC[N+](=O)[O-] | [CH2]C(C)(C)C + [O]C[N+](=O)[O-] | 374 |
| methoxy | COCOC[N+](=O)[O-] | [CH2]OC + [O]C[N+](=O)[O-] | 378 |
| acetoxy | CC(=O)OCOC[N+](=O)[O-] | [CH2]OC(C)=O + [O]C[N+](=O)[O-] | 381 |
| hydroxy | O=[N+]([O-])COCO | [O]C[N+](=O)[O-] + [CH2]O | 382 |
| fluoro | O=[N+]([O-])COCF | [O]C[N+](=O)[O-] + [CH2]F | 394 |

Deprotonation enthalpy:

| substituent | molecule | product | deprotonation enthalpy (kJ/mol) |
| --- | --- | --- | --- |
| carboxymethyl | NCC(N)CCC(=O)O | [NH-]CC(N)CCC(=O)O | 1571 |
| cyano | N#CCC(N)CN | N#CCC(N)C[NH-] | 1591 |
| carbamoyl | NCC(N)CC(N)=O | [NH-]CC(N)CC(N)=O | 1598 |
| acetyl | CC(=O)CC(N)CN | CC(=O)CC(N)C[NH-] | 1609 |
| fluoro | NCC(N)CF | [NH-]CC(N)CF | 1616 |
| 4-methylphenyl | Cc1ccc(CC(N)CN)cc1 | Cc1ccc(CC(N)C[NH-])cc1 | 1618 |
| amino | NCC(N)CN | [NH-]CC(N)CN | 1621 |
| phenyl | NCC(N)Cc1ccccc1 | [NH-]CC(N)Cc1ccccc1 | 1623 |
| ethynyl | C#CCC(N)CN | C#CCC(N)C[NH-] | 1624 |
| tert-butyl | CC(C)(C)CC(N)CN | CC(C)(C)CC(N)C[NH-] | 1627 |
| benzyl | NCC(N)CCc1ccccc1 | [NH-]CC(N)CCc1ccccc1 | 1628 |
| cyclobutyl | NCC(N)CC1CCC1 | [NH-]CC(N)CC1CCC1 | 1628 |
| isopropyl | CC(C)CC(N)CN | CC(C)CC(N)C[NH-] | 1634 |
| H | CC(N)CN | CC(N)C[NH-] | 1639 |